Conformers (calculated, isolated molecules, atoms numbered as in the SMILES, hydrogens last, from a machine-learned potential, ±0.004 eV)

**C=C(C)[C@H](F)CCC#N**

conformer	shape	relative energy (eV)
1	C1-C2-C4-F5 -130°; C2-C4-C6-C7 -60°; C4-C6-C7-C8 -59°	0.000
2	C1-C2-C4-F5 11°; C2-C4-C6-C7 -178°; C4-C6-C7-C8 65°	0.000
3	C1-C2-C4-F5 4°; C2-C4-C6-C7 58°; C4-C6-C7-C8 179°	0.004
4	C1-C2-C4-F5 -129°; C2-C4-C6-C7 179°; C4-C6-C7-C8 178°	0.016
5	C1-C2-C4-F5 7°; C2-C4-C6-C7 58°; C4-C6-C7-C8 -84°	0.021

**C=C(C)[C@H](F)CCC(=O)O**

conformer	shape	relative energy (eV)
1	C1-C2-C4-F5 15°; C2-C4-C6-C7 60°; C4-C6-C7-C8 -85°; C6-C7-C8-O9 -26°; C7-C8-O10-H21 177°	0.000
2	C1-C2-C4-F5 9°; C2-C4-C6-C7 -177°; C4-C6-C7-C8 72°; C6-C7-C8-O9 6°; C7-C8-O10-H21 -179°	0.006
3	C1-C2-C4-F5 -133°; C2-C4-C6-C7 179°; C4-C6-C7-C8 70°; C6-C7-C8-O9 5°; C7-C8-O10-H21 -179°	0.009
4	C1-C2-C4-F5 -124°; C2-C4-C6-C7 -179°; C4-C6-C7-C8 -180°; C6-C7-C8-O9 0°; C7-C8-O10-H21 180°	0.032
5	C1-C2-C4-F5 128°; C2-C4-C6-C7 178°; C4-C6-C7-C8 71°; C6-C7-C8-O9 5°; C7-C8-O10-H21 -179°	0.039